Reaction thermochemistry, computed (isolated molecules, 298.15 K, ±0.6 kcal/mol)

reaction: ΔH (kcal/mol)
- CSC1CCCC(F)C1 + ClCl ⇌ CSC1CC(F)CCC1Cl + Cl: -30.7
- CSC1CCCC(F)C1 + OO ⇌ CS(=O)C1CCCC(F)C1 + O: -52.8
- CSC1CCCC(F)C1 + ClCl ⇌ CSC1CCCC(F)C1Cl + Cl: -28.9
- O=C(CBr)NCBr + O ⇌ NCBr + O=C(O)CBr: 4.9
- O=C(CBr)NCBr + Cl ⇌ O=C(CBr)NCCl + Br: 2.1
- O=C(CBr)NCBr + N ⇌ NCNC(=O)CBr + Br: 0.8
- O=C(CBr)NCBr + ClCl ⇌ O=C(NCBr)C(Cl)Br + Cl: -23.2